Calculated positions (nm), molecules relaxed and distorted. Atoms in the order of the SMILES, hydrogens last

C[Si](C)(C)CO/C=C/[C@@H]1CO1

Relaxed:
atom x y z
C1 0.0520 0.2169 -0.2322
Si2 0.0566 0.0324 -0.2073
C3 0.2164 -0.0396 -0.2722
C4 -0.0903 -0.0488 -0.2882
C5 0.0511 -0.0034 -0.0220
O6 -0.0712 0.0491 0.0299
C7 -0.0931 0.0317 0.1622
C8 -0.0134 -0.0291 0.2506
C9 -0.0528 -0.0413 0.3927
C10 -0.1578 -0.1338 0.4369
O11 -0.1823 0.0069 0.4281
H12 -0.0356 0.2597 -0.1834
H13 0.0473 0.2423 -0.3383
H14 0.1406 0.2649 -0.1903
H15 0.2192 -0.1480 -0.2596
H16 0.2278 -0.0183 -0.3786
H17 0.3028 0.0025 -0.2207
H18 -0.1831 -0.0110 -0.2452
H19 -0.0921 -0.0288 -0.3955
H20 -0.0884 -0.1569 -0.2743
H21 0.0564 -0.1112 -0.0020
H22 0.1360 0.0429 0.0297
H23 -0.1877 0.0743 0.1926
H24 0.0823 -0.0706 0.2226
H25 0.0238 -0.0162 0.4652
H26 -0.2083 -0.1932 0.3619
H27 -0.1564 -0.1733 0.5377

15.7 kJ/mol higher:
atom x y z
C1 0.0520 0.2169 -0.2322
Si2 0.0566 0.0324 -0.2073
C3 0.2164 -0.0396 -0.2722
C4 -0.0903 -0.0488 -0.2882
C5 0.0511 -0.0034 -0.0220
O6 -0.0712 0.0491 0.0299
C7 -0.0931 0.0317 0.1622
C8 -0.0134 -0.0291 0.2506
C9 -0.0528 -0.0413 0.3927
C10 -0.1578 -0.1338 0.4369
O11 -0.1823 0.0069 0.4281
H12 -0.0356 0.2597 -0.1834
H13 0.0473 0.2423 -0.3383
H14 0.1406 0.2649 -0.1903
H15 0.2192 -0.1480 -0.2596
H16 0.2278 -0.0183 -0.3786
H17 0.3028 0.0025 -0.2207
H18 -0.1831 -0.0110 -0.2452
H19 -0.0921 -0.0288 -0.3955
H20 -0.0884 -0.1569 -0.2743
H21 0.0564 -0.1112 -0.0020
H22 0.1360 0.0429 0.0297
H23 -0.1877 0.0743 0.1926
H24 0.0823 -0.0706 0.2226
H25 0.0238 -0.0162 0.4652
H26 -0.2134 -0.1991 0.3544
H27 -0.1564 -0.1733 0.5377

CS(=O)(=O)OCC1CCC1

Relaxed:
atom x y z
C1 -0.0495 -0.0728 -0.3189
S2 0.0325 0.0634 -0.2448
O3 0.1719 0.0576 -0.2741
O4 -0.0392 0.1835 -0.2720
O5 0.0090 0.0216 -0.0942
C6 0.0648 0.1135 0.0036
C7 0.0363 0.0583 0.1405
C8 -0.1083 0.0211 0.1799
C9 -0.0500 -0.0971 0.2605
C10 0.0783 -0.0862 0.1752
H11 -0.1533 -0.0722 -0.2877
H12 0.0008 -0.1643 -0.2891
H13 -0.0415 -0.0579 -0.4262
H14 0.1719 0.1217 -0.0147
H15 0.0178 0.2108 -0.0109
H16 0.0782 0.1280 0.2132
H17 -0.1673 0.0957 0.2328
H18 -0.1638 -0.0141 0.0931
H19 -0.0311 -0.0686 0.3639
H20 -0.1042 -0.1912 0.2588
H21 0.1744 -0.1008 0.2242
H22 0.0725 -0.1499 0.0871

293.8 kJ/mol higher:
atom x y z
C1 -0.0652 -0.0761 -0.3207
S2 0.0309 0.0539 -0.2346
O3 0.1735 0.0405 -0.2864
O4 -0.0383 0.1833 -0.2724
O5 0.0123 0.0246 -0.0990
C6 0.0679 0.1092 0.0079
C7 0.0399 0.0549 0.1390
C8 -0.0998 0.0256 0.1758
C9 -0.0501 -0.0949 0.2602
C10 0.0825 -0.0950 0.1772
H11 -0.1526 -0.0834 -0.2989
H12 -0.0129 -0.1650 -0.2895
H13 -0.0412 -0.0615 -0.4350
H14 0.1738 0.1207 -0.0202
H15 0.0199 0.2200 -0.0093
H16 0.0733 0.1281 0.2186
H17 -0.1636 0.0980 0.2292
H18 -0.1585 -0.0050 0.0914
H19 -0.0268 -0.0656 0.3609
H20 -0.1132 -0.1937 0.2645
H21 0.1753 -0.1017 0.2215
H22 0.0751 -0.1436 0.0808